**Enthalpies of isomers, calculated (gas phase, 298.15 K)**

**C10H12ClNO (±0.02 eV)**

isomer	enthalpy above the lowest of these (eV)
CN(C)CC(=O)c1cccc(Cl)c1	1.152
CN(C)c1cccc(C(=O)CCl)c1	1.094
CCCNC(=O)c1cccc(Cl)c1	0.045
CC(=O)N[C@H](CCl)c1ccccc1	0.016
CCc1cccc(C(=O)NCCl)c1	0.000

**C9H18F3N3O2 (±0.012 eV)**

isomer	enthalpy above the lowest of these (eV)
CO[C@]1(CO)CCCNC[C@H]1NNC(F)(F)F	0.027
CO[C@]1(CO)CCCNC[C@@H]1NNC(F)(F)F	0.000

**C4H9NO3 (±0.008 eV)**

isomer	enthalpy above the lowest of these (eV)
COCC/C(O)=N\O	0.176
COCC/C(O)=N/O	0.000

**C9H10O2S (±0.01 eV)**

isomer	enthalpy above the lowest of these (eV)
O[C@H](/C=C/S)Oc1ccccc1	0.005
O[C@H](/C=C\S)Oc1ccccc1	0.000

**C9H13NO (±0.009 eV)**

isomer	enthalpy above the lowest of these (eV)
C=C[C@H](C#CC)N/C=C/CO	0.005
C=C[C@H](C#CC)N/C=C\CO	0.000

**C11H15N (±0.01 eV)**

isomer	enthalpy above the lowest of these (eV)
CC(C)[N@]1C[C@@H]1c1ccccc1	0.152
CC(C)[N@]1C[C@H]1c1ccccc1	0.000

**C8H10F2S (±0.009 eV)**

isomer	enthalpy above the lowest of these (eV)
CS[C@@H]1C=C[C@H](C(F)F)C=C1	0.001
CS[C@@H]1C=C[C@@H](C(F)F)C=C1	0.000

**C10H7F3N4O2 (±0.04 eV)**

isomer	enthalpy above the lowest of these (eV)
O=Cc1n[nH]c(NC(=O)c2cc[nH]c2)c1C(F)(F)F	0.427
O=C(Nc1ccccc1OC(F)(F)F)n1cncn1	0.000